Calculated conformers (gas phase, atoms numbered as in the SMILES, hydrogens last, ±0.1 kcal/mol):

C#C/C=C\O[C@H](C=C)[S@](C)=O:

conformer: shape | ΔE (kcal/mol)
1: C3-C4-O5-C6 -172°; C4-O5-C6-C7 -164°; O5-C6-C7-C8 -3°; O5-C6-S9-C10 48° | 0.00
2: C3-C4-O5-C6 -171°; C4-O5-C6-C7 -164°; O5-C6-C7-C8 161°; O5-C6-S9-C10 52° | 0.99
3: C3-C4-O5-C6 -171°; C4-O5-C6-C7 -83°; O5-C6-C7-C8 -3°; O5-C6-S9-C10 -64° | 2.16
4: C3-C4-O5-C6 -170°; C4-O5-C6-C7 -69°; O5-C6-C7-C8 142°; O5-C6-S9-C10 -59° | 2.74

C#C/C=C\O[C@H](C=C)[S@@](C)=O:

1: C3-C4-O5-C6 -160°; C4-O5-C6-C7 -164°; O5-C6-C7-C8 3°; O5-C6-S9-C10 62° | 0.00
2: C3-C4-O5-C6 -163°; C4-O5-C6-C7 -162°; O5-C6-C7-C8 2°; O5-C6-S9-C10 63° | 0.01
3: C3-C4-O5-C6 168°; C4-O5-C6-C7 -88°; O5-C6-C7-C8 0°; O5-C6-S9-C10 62° | 0.69
4: C3-C4-O5-C6 -4°; C4-O5-C6-C7 -156°; O5-C6-C7-C8 5°; O5-C6-S9-C10 68° | 1.36

C#C/C=C\O[C@H](C=C)SC:

1: C3-C4-O5-C6 -171°; C4-O5-C6-C7 -171°; O5-C6-C7-C8 -6°; O5-C6-S9-C10 60° | 0.00
2: C3-C4-O5-C6 -163°; C4-O5-C6-C7 -168°; O5-C6-C7-C8 -148°; O5-C6-S9-C10 55° | 1.45
3: C3-C4-O5-C6 169°; C4-O5-C6-C7 63°; O5-C6-C7-C8 -139°; O5-C6-S9-C10 -58° | 1.72
4: C3-C4-O5-C6 167°; C4-O5-C6-C7 -81°; O5-C6-C7-C8 -9°; O5-C6-S9-C10 -67° | 2.19

C#C/C=C/O[C@H](C=C)[N+](=O)[O-]:

1: C3-C4-O5-C6 -4°; C4-O5-C6-C7 -171°; O5-C6-C7-C8 134°; O5-C6-N9-O10 36° | 0.00
2: C3-C4-O5-C6 -5°; C4-O5-C6-C7 -169°; O5-C6-C7-C8 1°; O5-C6-N9-O10 24° | 0.07
3: C3-C4-O5-C6 -175°; C4-O5-C6-C7 -167°; O5-C6-C7-C8 4°; O5-C6-N9-O10 9° | 0.76
4: C3-C4-O5-C6 -5°; C4-O5-C6-C7 -168°; O5-C6-C7-C8 -126°; O5-C6-N9-O10 -151° | 1.14
5: C3-C4-O5-C6 -165°; C4-O5-C6-C7 -171°; O5-C6-C7-C8 134°; O5-C6-N9-O10 -151° | 1.28

C#C/C=C\O[C@H](C=C)[N+](=O)[O-]:

1: C3-C4-O5-C6 -6°; C4-O5-C6-C7 -162°; O5-C6-C7-C8 7°; O5-C6-N9-O10 5° | 0.00
2: C3-C4-O5-C6 -3°; C4-O5-C6-C7 -164°; O5-C6-C7-C8 137°; O5-C6-N9-O10 -172° | 0.53
3: C3-C4-O5-C6 178°; C4-O5-C6-C7 -173°; O5-C6-C7-C8 138°; O5-C6-N9-O10 -159° | 0.89
4: C3-C4-O5-C6 -176°; C4-O5-C6-C7 45°; O5-C6-C7-C8 -129°; O5-C6-N9-O10 -147° | 1.50

C#C/C=C\O[C@H](C=C)c1ccc(OC)cc1:

1: C3-C4-O5-C6 -178°; C4-O5-C6-C7 -174°; O5-C6-C7-C8 -1°; O5-C6-C9-C10 -128°; C11-C12-O13-C14 179° | 0.00
2: C3-C4-O5-C6 -169°; C4-O5-C6-C7 -168°; O5-C6-C7-C8 -133°; O5-C6-C9-C10 39°; C11-C12-O13-C14 -180° | 0.07
3: C3-C4-O5-C6 180°; C4-O5-C6-C7 -68°; O5-C6-C7-C8 123°; O5-C6-C9-C10 -172°; C11-C12-O13-C14 179° | 0.31
4: C3-C4-O5-C6 -159°; C4-O5-C6-C7 -171°; O5-C6-C7-C8 124°; O5-C6-C9-C10 31°; C11-C12-O13-C14 1° | 0.32
5: C3-C4-O5-C6 -164°; C4-O5-C6-C7 -171°; O5-C6-C7-C8 124°; O5-C6-C9-C10 31°; C11-C12-O13-C14 -180° | 0.47